**Computed geometry and vibrations (isolated molecules, Å, at the energy minimum)**

O=[N+]([O-])c1cc(Cl)c[nH]1, C4H3ClN2O2

12
C4H3ClN2O2
Cl 0.939 -1.570 -2.768
C 0.449 -0.882 -1.281
O -0.777 1.445 2.265
C -0.142 0.552 0.288
N -0.481 1.675 1.093
C 0.232 0.488 -1.033
H 0.262 -2.645 0.075
N -0.159 -0.692 0.833
H -0.405 -0.870 1.791
O -0.455 2.777 0.570
C 0.203 -1.591 -0.122
H 0.333 1.314 -1.712

Frequencies (harmonic, cm-1): 92, 143, 164, 279, 317, 379, 528, 542, 576, 612, 632, 749, 795, 824, 847, 953, 992, 1097, 1125, 1240, 1286, 1397, 1412, 1479, 1523, 1584, 1593, 3286, 3290, 3660
Zero-point energy: 47.7 kcal/mol
Entropy at 298.15 K (vibrations below 60 cm^-1 counted as 60): 363.5 J/(mol K)
Rotational constants (GHz): 4.340, 0.740, 0.632

O=[N+]([O-])c1cc(F)c(F)c(/N=N/[C@@H]2CC[C@@H](NO)NC2)c1, C11H13F2N5O3

34
C11H13F2N5O3
F 1.629 3.413 2.037
C 4.323 0.657 0.769
H 2.659 -0.529 0.118
C 2.048 1.327 1.012
C -2.986 -1.658 0.242
H -0.889 -2.088 -0.034
C 3.849 2.738 1.784
C 4.789 1.824 1.365
H -0.926 -0.411 -2.007
N 5.312 -0.334 0.324
O 4.892 -1.361 -0.184
H -3.220 -2.696 0.489
H -3.618 -1.018 0.864
H -1.289 -1.515 1.580
C 2.488 2.500 1.617
O 6.492 -0.065 0.494
F 4.227 3.874 2.362
C -1.138 0.032 0.087
C -1.529 0.250 -1.380
O -4.961 -1.733 -2.839
H -3.518 0.620 -1.111
N -4.728 -1.517 -1.441
H -5.033 -2.391 -1.029
H -1.636 0.776 0.716
N -2.933 -0.029 -1.629
H -1.311 1.275 -1.675
H -5.209 -0.860 -3.149
N 0.632 1.164 0.899
C 2.984 0.388 0.582
C -1.512 -1.382 0.522
N 0.306 0.188 0.197
H -2.737 -2.068 -1.860
C -3.301 -1.377 -1.222
H 5.843 2.004 1.497

Frequencies (harmonic, cm-1): 8, 30, 33, 46, 74, 84, 117, 122, 156, 192, 202, 215, 232, 248, 272, 293, 301, 335, 354, 362, 384, 416, 448, 474, 484, 513, 530, 552, 555, 593, 610, 642, 705, 747, 763, 793, 808, 822, 845, 876, 910, 916, 934, 939, 964, 979, 998, 1034, 1038, 1080, 1088, 1104, 1118, 1139, 1159, 1188, 1198, 1211, 1269, 1271, 1292, 1313, 1322, 1330, 1342, 1348, 1360, 1376, 1385, 1389, 1398, 1407, 1472, 1481, 1492, 1497, 1506, 1520, 1537, 1568, 1600, 1652, 1672, 2997, 3028, 3029, 3039, 3045, 3078, 3093, 3104, 3244, 3247, 3489, 3512, 3841
Zero-point energy: 161.2 kcal/mol
Entropy at 298.15 K (vibrations below 60 cm^-1 counted as 60): 593.6 J/(mol K)
Rotational constants (GHz): 0.594, 0.112, 0.099

O=[N+]([O-])c1cc(F)c(F)c(/N=N/[C@@H]2CC[C@H](NO)NC2)c1, C11H13F2N5O3

34
C11H13F2N5O3
H 0.457 2.271 0.433
H -2.474 -3.049 -4.831
N -3.752 -1.389 -3.176
H -0.902 2.600 4.422
C 1.282 0.566 3.161
C -2.335 -1.768 -3.100
O -4.412 -1.866 -4.087
H 1.990 1.935 -0.388
H 0.641 3.802 2.838
N 2.225 2.208 1.654
C -0.515 -3.009 -3.960
C 1.420 1.758 0.523
H 2.549 3.155 1.519
N 0.680 -1.157 -0.997
C -1.842 -2.653 -4.052
C -0.217 -1.608 -2.015
O -4.177 -0.623 -2.326
H -0.528 0.485 1.986
H 2.224 0.023 3.241
H 0.752 0.452 4.106
H 2.322 2.363 3.711
N 0.379 2.842 3.042
F 1.565 -2.876 -2.907
F 0.018 -3.850 -4.840
H 2.092 -0.293 0.629
C 0.452 0.006 2.011
C 1.610 2.034 2.948
C 0.297 -2.501 -2.949
H 0.299 -1.066 2.139
H -1.973 -0.556 -1.366
C -1.558 -1.238 -2.090
O 0.011 2.893 4.432
C 1.156 0.267 0.683
N 0.262 -0.153 -0.392

Frequencies (harmonic, cm-1): 11, 29, 41, 48, 73, 78, 117, 122, 164, 187, 204, 225, 234, 271, 295, 309, 333, 342, 355, 359, 405, 413, 443, 451, 474, 522, 538, 552, 558, 593, 638, 650, 694, 742, 747, 763, 801, 823, 855, 880, 906, 909, 936, 942, 966, 974, 986, 1028, 1040, 1044, 1088, 1108, 1121, 1128, 1152, 1198, 1208, 1217, 1240, 1270, 1303, 1305, 1320, 1327, 1346, 1347, 1372, 1385, 1386, 1388, 1401, 1418, 1472, 1476, 1488, 1495, 1514, 1521, 1538, 1573, 1600, 1652, 1673, 3011, 3030, 3048, 3055, 3062, 3090, 3099, 3116, 3243, 3245, 3460, 3552, 3836
Zero-point energy: 161.5 kcal/mol
Entropy at 298.15 K (vibrations below 60 cm^-1 counted as 60): 591.0 J/(mol K)
Rotational constants (GHz): 0.536, 0.125, 0.106

O=[N+]([O-])c1cc(F)cc([C@@H](O)c2ncc[nH]2)n1, C9H7FN4O3

24
C9H7FN4O3
C 1.308 1.817 0.262
C -1.082 -0.220 -1.543
C -1.367 -1.698 -3.060
H -0.524 1.578 -2.722
O -0.415 2.030 -1.871
N -0.109 0.106 1.158
O 1.069 -1.090 4.164
O -0.477 -1.858 2.847
H -1.772 1.463 -0.442
C 0.176 1.014 0.219
H -1.748 -3.363 -1.620
H 1.509 2.533 -0.519
N 0.410 -1.076 3.136
H 2.545 0.576 3.184
C 0.742 -0.014 2.150
H -1.322 -1.494 0.102
N -1.088 -0.365 -2.846
N -1.349 -1.379 -0.900
C 2.154 1.652 1.344
H -1.435 -2.107 -4.052
C -1.529 -2.341 -1.866
F 3.248 2.399 1.437
C -0.837 1.116 -0.899
C 1.896 0.721 2.337

Frequencies (harmonic, cm-1): 33, 45, 62, 81, 141, 167, 193, 213, 233, 251, 303, 328, 407, 434, 478, 496, 508, 541, 585, 616, 624, 664, 688, 722, 730, 758, 779, 810, 840, 873, 897, 924, 935, 948, 992, 1015, 1020, 1104, 1108, 1133, 1162, 1175, 1187, 1263, 1302, 1305, 1328, 1358, 1386, 1396, 1430, 1473, 1496, 1509, 1524, 1586, 1612, 1621, 1670, 2992, 3243, 3255, 3268, 3292, 3604, 3668
Zero-point energy: 105.5 kcal/mol
Entropy at 298.15 K (vibrations below 60 cm^-1 counted as 60): 491.5 J/(mol K)
Rotational constants (GHz): 0.675, 0.350, 0.246

O=[N+]([O-])c1cc(/N=C/c2cccc(/C=N/O)c2)c2ncccc2c1, C17H12N4O3

36
C17H12N4O3
C 0.511 -2.714 3.536
C 1.204 -1.501 3.334
N -0.925 1.611 -6.002
C -0.721 1.479 -1.208
C -1.086 2.818 -1.109
H 0.662 -3.303 4.428
C -1.212 2.977 -3.508
O -0.733 0.779 -7.108
H -1.405 3.544 -4.407
C -1.331 3.564 -2.261
N -1.083 -4.393 2.766
C 2.498 0.852 2.831
N -0.194 -0.531 -0.017
C 2.133 -1.010 4.282
H -1.271 -2.794 0.644
H 3.502 0.573 4.728
C -0.358 -3.129 2.567
C -0.702 0.971 -4.919
O -1.864 -4.739 1.893
H 3.013 1.779 2.608
H -0.592 1.256 0.956
C 0.046 -1.205 1.185
C -0.591 -2.409 1.387
O -0.860 -5.019 3.792
C -0.485 0.711 0.017
N 1.637 0.439 1.929
H -0.407 -0.075 -4.951
H -0.311 -0.153 -2.530
H 2.319 -1.578 5.183
C -0.839 1.629 -3.619
H -1.617 4.603 -2.180
H -0.923 1.363 -7.845
C 2.781 0.167 4.034
C 0.979 -0.728 2.165
C -0.596 0.889 -2.469
H -1.180 3.275 -0.132

Frequencies (harmonic, cm-1): 15, 35, 36, 46, 70, 88, 94, 124, 151, 158, 165, 195, 220, 265, 287, 307, 326, 344, 352, 382, 411, 428, 439, 462, 472, 495, 524, 545, 568, 592, 614, 623, 649, 658, 693, 703, 756, 757, 803, 810, 813, 821, 846, 903, 907, 920, 926, 935, 966, 970, 972, 972, 991, 1002, 1005, 1006, 1014, 1051, 1093, 1106, 1116, 1152, 1180, 1190, 1210, 1243, 1265, 1280, 1296, 1318, 1340, 1350, 1383, 1386, 1409, 1414, 1436, 1446, 1482, 1489, 1523, 1533, 1591, 1620, 1631, 1650, 1652, 1657, 1680, 1690, 3077, 3126, 3167, 3177, 3187, 3191, 3198, 3213, 3213, 3224, 3237, 3841
Zero-point energy: 166.3 kcal/mol
Entropy at 298.15 K (vibrations below 60 cm^-1 counted as 60): 607.8 J/(mol K)
Rotational constants (GHz): 0.383, 0.102, 0.086

O=[N+]([O-])c1cc(/N=C/c2cccc(/C=N\O)c2)c2ncccc2c1, C17H12N4O3

36
C17H12N4O3
N -2.908 -2.119 4.146
H 2.503 4.884 -2.013
C -0.492 -2.188 3.817
C 1.948 -2.262 3.453
C 0.170 1.951 -2.267
C 0.491 -1.446 1.690
H -2.912 -1.207 1.643
C -1.724 -1.896 3.303
N 1.556 -1.237 0.869
H 0.827 2.423 -1.556
O -2.729 -2.576 5.265
O 1.888 4.181 -2.230
H 3.576 -1.357 0.644
H -0.907 2.205 -5.466
H 0.298 0.871 0.118
C 3.007 -2.037 2.619
H -2.194 0.217 -4.789
C 0.762 3.636 -4.090
H -0.393 -2.575 4.820
C 0.054 2.464 -3.566
H 4.022 -2.246 2.924
O -3.998 -1.831 3.675
C 2.752 -1.527 1.326
C -0.399 0.324 -0.518
H -1.968 -0.674 -2.471
C -1.536 0.697 -4.079
N 1.595 4.459 -3.568
C -1.915 -1.398 2.007
H 2.088 -2.659 4.449
H 0.559 3.883 -5.126
C -0.559 0.827 -1.886
N -1.055 -0.685 -0.095
C -0.808 1.819 -4.460
C -1.415 0.197 -2.793
C 0.639 -1.972 3.001
C -0.825 -1.147 1.204

Frequencies (harmonic, cm-1): 13, 32, 34, 40, 48, 89, 109, 117, 152, 176, 177, 209, 222, 264, 282, 318, 321, 344, 388, 399, 431, 446, 456, 481, 495, 505, 523, 549, 579, 611, 614, 634, 654, 684, 702, 734, 757, 761, 804, 810, 815, 821, 845, 903, 907, 909, 918, 928, 932, 952, 963, 972, 984, 992, 1002, 1009, 1015, 1051, 1096, 1109, 1114, 1152, 1183, 1189, 1210, 1242, 1261, 1278, 1325, 1340, 1350, 1360, 1379, 1386, 1397, 1410, 1416, 1440, 1476, 1490, 1520, 1533, 1591, 1620, 1628, 1647, 1651, 1657, 1690, 1692, 3080, 3165, 3167, 3178, 3187, 3198, 3212, 3213, 3224, 3237, 3248, 3840
Zero-point energy: 166.8 kcal/mol
Entropy at 298.15 K (vibrations below 60 cm^-1 counted as 60): 602.7 J/(mol K)
Rotational constants (GHz): 0.409, 0.108, 0.093